# Interaction energies, calculated (isolated molecules, molecules kept rigid in the shapes that they have in contact, zero with the same shapes far apart, machine-learned potential, ±0.4 kJ/mol)

## c1ccsc1 (thiophene) and O=c1cc[nH]c(=O)[nH]1 (uracil), S···N

distance (Å): interaction energy (kJ/mol)
- 3.10: -15.4
- 3.30: -25.4
- 3.50: -27.8
- 3.70: -26.4
- 3.90: -23.5
- 4.20: -18.4
- 4.50: -13.9
- 5.00: -8.5
- 5.50: -5.2
- 6.50: -2.1
- 7.50: -1.0
- 9.50: -0.3

## CCCB(C)C and FC(F)F (fluoroform), C···C

- 3.24: -3.5
- 3.44: -6.6
- 3.64: -7.2
- 3.84: -6.8
- 4.04: -6.0
- 4.34: -4.7
- 4.64: -3.4
- 5.14: -2.0
- 5.64: -1.2
- 6.64: -0.4
- 7.64: -0.2
- 9.64: 0.0

## C/C=C/C and OC=O, C···H

- 1.88: -10.8
- 2.08: -21.9
- 2.28: -24.5
- 2.48: -23.1
- 2.68: -20.1
- 2.98: -15.1
- 3.28: -10.9
- 3.78: -6.1
- 4.28: -3.4
- 5.28: -1.2
- 6.28: -0.5
- 8.28: -0.1

## COC[C@@H](C)O and Br (hydrogen bromide), O···Br

- 2.81: -12.4
- 3.01: -27.9
- 3.21: -31.3
- 3.41: -29.3
- 3.61: -25.5
- 3.91: -19.3
- 4.21: -14.1
- 4.71: -8.3
- 5.21: -5.0
- 6.21: -2.1
- 7.21: -1.0
- 9.21: -0.3

## CCC[S@@](C)=O and Br (hydrogen bromide), O···H

- 1.16: -16.2
- 1.36: -44.3
- 1.56: -49.8
- 1.76: -46.8
- 1.96: -40.8
- 2.26: -31.1
- 2.56: -22.9
- 3.06: -13.4
- 3.56: -7.9
- 4.56: -3.0
- 5.56: -1.4
- 7.56: -0.4

## C#CCC(=C)O and S (hydrogen sulfide), H···S

- 2.13: -8.8
- 2.33: -16.7
- 2.53: -18.5
- 2.73: -17.5
- 2.93: -15.4
- 3.23: -11.9
- 3.53: -9.0
- 4.03: -5.5
- 4.53: -3.4
- 5.53: -1.4
- 6.53: -0.7
- 8.53: -0.2